## Computed bond dissociation enthalpies of CPc1ccco1 (isolated molecules, 298.15 K, ±0.4 kcal/mol)

bond: radicals formed; bond dissociation enthalpy (kcal/mol)
- C-P: methyl radical ([CH3]) + [PH]c1ccco1; 67.7
- P-H: C[P]c1ccco1 + hydrogen atom ([H]); 75.7
- C-P: C[PH] + [c]1ccco1; 93.7
- C-H: [CH2]Pc1ccco1 + hydrogen atom ([H]); 98.8
- C-H: CPc1cc[c]o1 + hydrogen atom ([H]); 118.9
- C-H: CPc1c[c]co1 + hydrogen atom ([H]); 119.9
- C-H: CPc1[c]cco1 + hydrogen atom ([H]); 119.9